Conformers, computed (isolated molecules, atoms numbered as in the SMILES, hydrogens last, machine-learned potential, ±0.1 kcal/mol)

C=C[C@@H]1CCC[C@@H](OS(C)(=O)=O)C1

conformer: shape | ΔE (kcal/mol)
1: C1-C2-C3-C4 -123°; C6-C7-O8-S9 -172°; C7-O8-S9-C10 152°; C2 on C3 equatorial; O8 on C7 axial | 0.00
2: C1-C2-C3-C4 122°; C6-C7-O8-S9 -68°; C7-O8-S9-C10 -151°; C2 on C3 equatorial; O8 on C7 axial | 0.26
3: C1-C2-C3-C4 2°; C6-C7-O8-S9 -67°; C7-O8-S9-C10 -151°; C2 on C3 equatorial; O8 on C7 axial | 0.35
4: C1-C2-C3-C4 2°; C6-C7-O8-S9 -133°; C7-O8-S9-C10 -177°; C2 on C3 equatorial; O8 on C7 axial | 0.61
5: C1-C2-C3-C4 123°; C6-C7-O8-S9 -142°; C7-O8-S9-C10 179°; C2 on C3 equatorial; O8 on C7 axial | 0.68

C=C[C@@H]1CCC[C@H](OS(C)(=O)=O)C1

1: C1-C2-C3-C4 -118°; C6-C7-O8-S9 105°; C7-O8-S9-C10 -177°; C2 on C3 equatorial; O8 on C7 equatorial | 0.00
2: C1-C2-C3-C4 -118°; C6-C7-O8-S9 167°; C7-O8-S9-C10 -152°; C2 on C3 equatorial; O8 on C7 equatorial | 0.21
3: C1-C2-C3-C4 123°; C6-C7-O8-S9 135°; C7-O8-S9-C10 179°; C2 on C3 equatorial; O8 on C7 equatorial | 0.25
4: C1-C2-C3-C4 122°; C6-C7-O8-S9 74°; C7-O8-S9-C10 156°; C2 on C3 equatorial; O8 on C7 equatorial | 0.33
5: C1-C2-C3-C4 123°; C6-C7-O8-S9 142°; C7-O8-S9-C10 -85°; C2 on C3 equatorial; O8 on C7 equatorial | 0.37